# Conformers of C=C[C@@H]([SiH3])C[C@@H](C=C)[S@@](C)=O (calculated, gas phase, atoms numbered as in the SMILES, hydrogens last, ±0.1 kcal/mol)

conformer  shape                                                                                           relative energy (kcal/mol)
1          C1-C2-C3-Si4 107°; C2-C3-C5-C6 64°; C3-C5-C6-C7 74°; C5-C6-C7-C8 -140°; C5-C6-S9-C10 -66°       0.00
2          C1-C2-C3-Si4 111°; C2-C3-C5-C6 60°; C3-C5-C6-C7 63°; C5-C6-C7-C8 48°; C5-C6-S9-C10 -177°        0.85
3          C1-C2-C3-Si4 106°; C2-C3-C5-C6 -178°; C3-C5-C6-C7 -178°; C5-C6-C7-C8 -118°; C5-C6-S9-C10 -177°  1.12
4          C1-C2-C3-Si4 -101°; C2-C3-C5-C6 65°; C3-C5-C6-C7 63°; C5-C6-C7-C8 47°; C5-C6-S9-C10 -178°       1.36
5          C1-C2-C3-Si4 110°; C2-C3-C5-C6 63°; C3-C5-C6-C7 61°; C5-C6-C7-C8 -133°; C5-C6-S9-C10 65°        1.88